**Reaction enthalpies from bond strengths (computed, gas phase, 298.15 K, bond dissociation enthalpies in kcal/mol, from a machine-learned potential, ±0.5 kcal/mol)**

CCc1ccc(CC)s1 + BrBr (bromine) → CCc1ccc(Br)s1 + CCBr (bromoethane)
Broken: C-C in CCc1ccc(CC)s1 107.0, Br-Br in BrBr (bromine) 46.0
Formed: C-Br in CCc1ccc(Br)s1 83.7, C-Br in CCBr (bromoethane) 70.9
ΔH = 153.0 - 154.6 = -1.6 kcal/mol

N#CCC(=O)CN + S (hydrogen sulfide) → NCS + N#CCC=O
Broken: C-C in N#CCC(=O)CN 79.5, S-H in S (hydrogen sulfide) 90.9
Formed: C-S in NCS 69.1, C-H in N#CCC=O 90.8
ΔH = 170.4 - 159.9 = 10.5 kcal/mol

COCC1=CC1 + [H][H] (hydrogen) → COC (dimethyl ether) + C1=CC1
Broken: C-C in COCC1=CC1 96.6, H-H in [H][H] (hydrogen) 104.1
Formed: C-H in COC (dimethyl ether) 96.1, C-H in C1=CC1 109.1
ΔH = 200.7 - 205.2 = -4.5 kcal/mol

C=CCC(=O)CCN + Br (hydrogen bromide) → C=CBr + CC(=O)CCN
Broken: C-C in C=CCC(=O)CCN 94.3, Br-H in Br (hydrogen bromide) 87.2
Formed: C-Br in C=CBr 79.8, C-H in CC(=O)CCN 96.4
ΔH = 181.5 - 176.2 = 5.3 kcal/mol